Computed electron affinities of radicals (isolated molecules, 298.15 K, machine-learned potential, ±1.8 kJ/mol)

{"radical": "C#C[CH]C(=O)Cl", "anion": "C#C[CH-]C(=O)Cl", "electron_affinity_kj_per_mol": 270.3}
{"radical": "[C]#Cc1nc(N(C)C)co1", "anion": "[C-]#Cc1nc(N(C)C)co1", "electron_affinity_kj_per_mol": 316.8}
{"radical": "[C]#CCC(=O)Cl", "anion": "[C-]#CCC(=O)Cl", "electron_affinity_kj_per_mol": 331.5}